# Conformers (computed, gas phase, atoms numbered as in the SMILES, hydrogens last, machine-learned potential, ±0.1 kcal/mol)

## O=C[C@H]1CCC[C@H](Sc2nncc3cnccc23)C1

conformer	shape	energy above the lowest (kcal/mol)
1	O1-C2-C3-C4 0°; C6-C7-S8-C9 160°; C7-S8-C9-N10 0°; C2 on C3 equatorial; S8 on C7 axial	0.00
2	O1-C2-C3-C4 -122°; C6-C7-S8-C9 78°; C7-S8-C9-N10 0°; C2 on C3 equatorial; S8 on C7 axial	0.29
3	O1-C2-C3-C4 -123°; C6-C7-S8-C9 157°; C7-S8-C9-N10 1°; C2 on C3 equatorial; S8 on C7 axial	0.47
4	O1-C2-C3-C4 10°; C6-C7-S8-C9 76°; C7-S8-C9-N10 4°; C2 on C3 axial; S8 on C7 equatorial	0.53
5	O1-C2-C3-C4 119°; C6-C7-S8-C9 161°; C7-S8-C9-N10 -2°; C2 on C3 equatorial; S8 on C7 axial	0.96

## O=C[C@H]1CCC[C@@]1(CNc1cnc2[nH]nnc2c1)C(=O)O

conformer	shape	energy above the lowest (kcal/mol)
1	O1-C2-C3-C4 166°; C6-C7-C8-N9 179°; C7-C8-N9-C10 -79°; C8-N9-C10-C11 -57°; C6-C7-C19-O20 115°; hydrogen bond N9-H···O1 2.04 Å	0.00
2	O1-C2-C3-C4 12°; C6-C7-C8-N9 -174°; C7-C8-N9-C10 167°; C8-N9-C10-C11 169°; C6-C7-C19-O20 -124°; hydrogen bond N9-H···O20 2.20 Å	0.27
3	O1-C2-C3-C4 156°; C6-C7-C8-N9 -175°; C7-C8-N9-C10 -79°; C8-N9-C10-C11 157°; C6-C7-C19-O20 -46°; hydrogen bond N9-H···O1 2.08 Å	1.30
4	O1-C2-C3-C4 -137°; C6-C7-C8-N9 51°; C7-C8-N9-C10 -174°; C8-N9-C10-C11 -171°; C6-C7-C19-O20 74°	1.59
5	O1-C2-C3-C4 -30°; C6-C7-C8-N9 -171°; C7-C8-N9-C10 -180°; C8-N9-C10-C11 169°; C6-C7-C19-O20 171°; hydrogen bond N9-H···O20 2.11 Å	1.81

## O=C[C@H]1CCC[C@H]1/C=N/[C@H]1CCS[C@H]1CCBr

conformer	shape	energy above the lowest (kcal/mol)
1	O1-C2-C3-C4 -45°; C6-C7-C8-N9 113°; C8-N9-C10-C11 110°; S13-C14-C15-C16 -61°; C14-C15-C16-Br17 -65°	0.00
2	O1-C2-C3-C4 -45°; C6-C7-C8-N9 112°; C8-N9-C10-C11 107°; S13-C14-C15-C16 179°; C14-C15-C16-Br17 61°	0.25
3	O1-C2-C3-C4 -44°; C6-C7-C8-N9 113°; C8-N9-C10-C11 108°; S13-C14-C15-C16 178°; C14-C15-C16-Br17 61°	0.26
4	O1-C2-C3-C4 -6°; C6-C7-C8-N9 -130°; C8-N9-C10-C11 122°; S13-C14-C15-C16 -62°; C14-C15-C16-Br17 -65°	1.66
5	O1-C2-C3-C4 -133°; C6-C7-C8-N9 45°; C8-N9-C10-C11 149°; S13-C14-C15-C16 -72°; C14-C15-C16-Br17 -177°	1.93